## Bond dissociation enthalpies (computed, gas phase, 298.15 K, from a machine-learned potential, ±0.5 kcal/mol)

### CC(=O)CSCCO

bond: radicals formed; bond dissociation enthalpy (kcal/mol)
- O-H: CC(=O)CSCC[O] + [H] (hydrogen atom); 107.4
- C-H: [CH2]C(=O)CSCCO + [H] (hydrogen atom); 95.9
- C-O: [CH2]CSCC(C)=O + [OH] (hydroxyl radical); 95.0
- C-H: CC(=O)CS[CH]CO + [H] (hydrogen atom); 94.3
- C-H: CC(=O)CSC[CH]O + [H] (hydrogen atom); 90.7
- C-H: CC(=O)[CH]SCCO + [H] (hydrogen atom); 87.5
- C-C: [CH3] (methyl radical) + O=[C]CSCCO; 86.3
- C-C: [CH2]SCC(C)=O + [CH2]O; 82.1
- C-S: CC(=O)C[S] + [CH2]CO; 77.7
- C-C: C[C]=O (acetyl radical) + [CH2]SCCO; 77.1
- C-S: [CH2]C(C)=O + OCC[S]; 69.2

### C#CCC1C=CCCC1

- C-H: [C]#CCC1C=CCCC1 + [H] (hydrogen atom); 133.2
- C-C: [C]#C + [CH2]C1C=CCCC1; 126.1
- C-H: C#CCC1[C]=CCCC1 + [H] (hydrogen atom); 109.5
- C-H: C#CCC1C=[C]CCC1 + [H] (hydrogen atom); 109.2
- C-H: C#CCC1[CH]CCC=C1 + [H] (hydrogen atom); 99.3
- C-H: C#CCC1C=CC[CH]C1 + [H] (hydrogen atom); 98.8
- C-H: C#C[CH]C1C=CCCC1 + [H] (hydrogen atom); 89.7
- C-H: C#CCC1C=C[CH]CC1 + [H] (hydrogen atom); 83.9
- C-H: C#CC[C]1C=CCCC1 + [H] (hydrogen atom); 83.1
- C-C: C#C[CH2] + [CH]1C=CCCC1; 63.0